Computed tautomers (isolated molecules, 298.15 K, machine-learned potential, ±2 kJ/mol):

{"tautomer_a": "CC(=O)c1csc(C(N)=O)n1", "tautomer_b": "C=C(O)c1csc(C(N)=O)n1", "delta_h_a_to_b_kj_per_mol": 46.6, "delta_g_a_to_b_kj_per_mol": 49.2}
{"tautomer_a": "CC(=O)c1csc(C(N)=O)n1", "tautomer_b": "CC(=O)c1csc(C(=N)O)n1", "delta_h_a_to_b_kj_per_mol": 52.2, "delta_g_a_to_b_kj_per_mol": 54.7}
{"tautomer_a": "CC(=O)c1csc(C(N)=O)n1", "tautomer_b": "C=C(O)c1csc(C(=N)O)n1", "delta_h_a_to_b_kj_per_mol": 100.4, "delta_g_a_to_b_kj_per_mol": 105.3}
{"tautomer_a": "COC(=O)CN(C)C(=O)CSC", "tautomer_b": "COC(O)=CN(C)C(O)=CSC", "delta_h_a_to_b_kj_per_mol": 179.7, "delta_g_a_to_b_kj_per_mol": 177.6}
{"tautomer_a": "COC(=O)CN(C)C(=O)CSC", "tautomer_b": "COC(O)=CN(C)C(=O)CSC", "delta_h_a_to_b_kj_per_mol": 94.2, "delta_g_a_to_b_kj_per_mol": 93.9}
{"tautomer_a": "COC(=O)CN(C)C(=O)CSC", "tautomer_b": "COC(=O)CN(C)C(O)=CSC", "delta_h_a_to_b_kj_per_mol": 78.3, "delta_g_a_to_b_kj_per_mol": 79.0}
{"tautomer_a": "COC(O)C(=O)OCC(C)(C)C", "tautomer_b": "COC(=O)C(O)OCC(C)(C)C", "delta_h_a_to_b_kj_per_mol": -0.5, "delta_g_a_to_b_kj_per_mol": -0.5}
{"tautomer_a": "COC(O)C(=O)OCC(C)(C)C", "tautomer_b": "COC(O)=C(O)OCC(C)(C)C", "delta_h_a_to_b_kj_per_mol": 131.0, "delta_g_a_to_b_kj_per_mol": 129.5}
{"tautomer_a": "CC(=O)NCC=CC[N+](=O)[O-]", "tautomer_b": "C=C(O)NCC=CC=[N+]([O-])O", "delta_h_a_to_b_kj_per_mol": 131.1, "delta_g_a_to_b_kj_per_mol": 133.2}
{"tautomer_a": "CC(=O)NCC=CC[N+](=O)[O-]", "tautomer_b": "CC(=O)NCC=CC=[N+]([O-])O", "delta_h_a_to_b_kj_per_mol": 27.1, "delta_g_a_to_b_kj_per_mol": 25.4}
{"tautomer_a": "CC(=O)NCC=CC[N+](=O)[O-]", "tautomer_b": "C=C(O)NCC=CC[N+](=O)[O-]", "delta_h_a_to_b_kj_per_mol": 104.2, "delta_g_a_to_b_kj_per_mol": 105.7}
{"tautomer_a": "CC(=O)NCC=CC[N+](=O)[O-]", "tautomer_b": "CC(O)=NCC=CC=[N+]([O-])O", "delta_h_a_to_b_kj_per_mol": 80.0, "delta_g_a_to_b_kj_per_mol": 80.2}
{"tautomer_a": "OB(O)c1[nH]nnc1COc1ccccc1", "tautomer_b": "OB(O)c1nn[nH]c1COc1ccccc1", "delta_h_a_to_b_kj_per_mol": 13.9, "delta_g_a_to_b_kj_per_mol": 10.9}
{"tautomer_a": "OB(O)c1[nH]nnc1COc1ccccc1", "tautomer_b": "OB(O)c1n[nH]nc1COc1ccccc1", "delta_h_a_to_b_kj_per_mol": 6.2, "delta_g_a_to_b_kj_per_mol": 6.2}
{"tautomer_a": "C=Cc1cccc(C=CCC(=O)O)c1", "tautomer_b": "C=Cc1cccc(C=CC=C(O)O)c1", "delta_h_a_to_b_kj_per_mol": 81.0, "delta_g_a_to_b_kj_per_mol": 80.0}
{"tautomer_a": "C#CC1CCCC(C(N)=O)N1", "tautomer_b": "C#CC1CCCC(C(=N)O)N1", "delta_h_a_to_b_kj_per_mol": 52.3, "delta_g_a_to_b_kj_per_mol": 53.0}
{"tautomer_a": "C#CC1CCCC(C(N)=O)N1", "tautomer_b": "C#CC1CCCC(=C(N)O)N1", "delta_h_a_to_b_kj_per_mol": 89.8, "delta_g_a_to_b_kj_per_mol": 89.4}